Bond strengths (computed, isolated molecules, 298.15 K, ±1.9 kJ/mol):

COC=CC=C[SiH3]

{"bond": "C-C", "radicals_formed": "[CH]=COC + [CH]=C[SiH3]", "bond_dissociation_enthalpy_kj_per_mol": 483}
{"bond": "C-H", "radicals_formed": "CO[C]=CC=C[SiH3] + [H]", "bond_dissociation_enthalpy_kj_per_mol": 461}
{"bond": "C-H", "radicals_formed": "COC=CC=[C][SiH3] + [H]", "bond_dissociation_enthalpy_kj_per_mol": 437}
{"bond": "C-H", "radicals_formed": "COC=[C]C=C[SiH3] + [H]", "bond_dissociation_enthalpy_kj_per_mol": 435}
{"bond": "C-O", "radicals_formed": "C[O] + [CH]=CC=C[SiH3]", "bond_dissociation_enthalpy_kj_per_mol": 428}
{"bond": "C-H", "radicals_formed": "COC=C[C]=C[SiH3] + [H]", "bond_dissociation_enthalpy_kj_per_mol": 425}
{"bond": "C-Si", "radicals_formed": "[CH]=CC=COC + [SiH3]", "bond_dissociation_enthalpy_kj_per_mol": 414}
{"bond": "C-H", "radicals_formed": "[CH2]OC=CC=C[SiH3] + [H]", "bond_dissociation_enthalpy_kj_per_mol": 412}
{"bond": "Si-H", "radicals_formed": "COC=CC=C[SiH2] + [H]", "bond_dissociation_enthalpy_kj_per_mol": 375}
{"bond": "C-O", "radicals_formed": "[CH3] + [O]C=CC=C[SiH3]", "bond_dissociation_enthalpy_kj_per_mol": 231}

COCC=CC=CN

{"bond": "C-C", "radicals_formed": "[CH]=CCOC + [CH]=CN", "bond_dissociation_enthalpy_kj_per_mol": 496}
{"bond": "C-H", "radicals_formed": "COC[C]=CC=CN + [H]", "bond_dissociation_enthalpy_kj_per_mol": 461}
{"bond": "C-H", "radicals_formed": "COCC=CC=[C]N + [H]", "bond_dissociation_enthalpy_kj_per_mol": 450}
{"bond": "C-H", "radicals_formed": "COCC=C[C]=CN + [H]", "bond_dissociation_enthalpy_kj_per_mol": 443}
{"bond": "C-N", "radicals_formed": "[CH]=CC=CCOC + [NH2]", "bond_dissociation_enthalpy_kj_per_mol": 433}
{"bond": "C-H", "radicals_formed": "COCC=[C]C=CN + [H]", "bond_dissociation_enthalpy_kj_per_mol": 415}
{"bond": "C-C", "radicals_formed": "[CH2]OC + [CH]=CC=CN", "bond_dissociation_enthalpy_kj_per_mol": 411}
{"bond": "C-H", "radicals_formed": "[CH2]OCC=CC=CN + [H]", "bond_dissociation_enthalpy_kj_per_mol": 401}
{"bond": "C-O", "radicals_formed": "[CH3] + NC=CC=CC[O]", "bond_dissociation_enthalpy_kj_per_mol": 351}
{"bond": "N-H", "radicals_formed": "COCC=CC=C[NH] + [H]", "bond_dissociation_enthalpy_kj_per_mol": 342}
{"bond": "C-H", "radicals_formed": "CO[CH]C=CC=CN + [H]", "bond_dissociation_enthalpy_kj_per_mol": 323}
{"bond": "C-O", "radicals_formed": "C[O] + [CH2]C=CC=CN", "bond_dissociation_enthalpy_kj_per_mol": 268}